Vibrations (computed, gas phase, harmonic)

OCCCO[C@H]1C[C@H]2NCCCC[C@H]2O1, C11H21NO3

Frequencies (harmonic, cm-1): 42, 56, 86, 121, 160, 175, 198, 234, 274, 281, 295, 307, 338, 372, 400, 427, 464, 475, 510, 572, 586, 666, 722, 758, 782, 810, 830, 834, 867, 883, 889, 907, 962, 978, 986, 996, 1002, 1014, 1027, 1058, 1071, 1093, 1110, 1112, 1124, 1131, 1160, 1164, 1183, 1210, 1224, 1239, 1246, 1266, 1268, 1279, 1316, 1322, 1331, 1339, 1360, 1369, 1377, 1380, 1390, 1394, 1403, 1404, 1407, 1412, 1443, 1471, 1480, 1482, 1484, 1494, 1497, 1506, 1508, 1519, 1527, 3008, 3010, 3014, 3018, 3025, 3031, 3039, 3041, 3043, 3059, 3062, 3067, 3073, 3076, 3079, 3087, 3092, 3094, 3141, 3496, 3587
Zero-point energy: 8.864 eV
Entropy at 298.15 K (vibrations below 60 cm^-1 counted as 60): 485.3 J/(mol K)
Rotational constants (GHz): 0.880, 0.481, 0.377

OCCCO[C@H]1C[C@@H]2NCCCC[C@H]2O1, C11H21NO3

Frequencies (harmonic, cm-1): 33, 40, 72, 75, 106, 130, 176, 204, 250, 283, 306, 326, 338, 368, 379, 412, 460, 490, 504, 525, 533, 583, 624, 752, 766, 799, 827, 843, 871, 889, 921, 935, 949, 954, 976, 993, 1001, 1013, 1046, 1076, 1089, 1108, 1114, 1119, 1126, 1136, 1158, 1179, 1188, 1199, 1230, 1239, 1254, 1260, 1267, 1299, 1302, 1318, 1322, 1349, 1364, 1368, 1374, 1378, 1382, 1391, 1398, 1399, 1414, 1437, 1442, 1467, 1477, 1487, 1490, 1494, 1497, 1505, 1514, 1519, 1532, 2944, 2962, 2980, 3009, 3034, 3036, 3042, 3044, 3051, 3053, 3064, 3070, 3075, 3078, 3083, 3090, 3096, 3096, 3135, 3516, 3756
Zero-point energy: 8.842 eV
Entropy at 298.15 K (vibrations below 60 cm^-1 counted as 60): 501.3 J/(mol K)
Rotational constants (GHz): 0.964, 0.408, 0.352

OCCCOc1snnc1F, C5H7FN2O2S

Frequencies (harmonic, cm-1): 28, 39, 87, 110, 189, 218, 238, 261, 298, 351, 378, 494, 504, 546, 562, 632, 678, 706, 801, 839, 895, 978, 1010, 1065, 1098, 1116, 1136, 1222, 1259, 1267, 1289, 1312, 1331, 1386, 1414, 1437, 1461, 1472, 1514, 1532, 1613, 3028, 3034, 3057, 3074, 3092, 3113, 3864
Zero-point energy: 3.535 eV
Entropy at 298.15 K (vibrations below 60 cm^-1 counted as 60): 436.7 J/(mol K)
Rotational constants (GHz): 1.799, 0.524, 0.453

OCCCSc1ccccc1, C9H12OS

Frequencies (harmonic, cm-1): 26, 59, 81, 124, 164, 220, 300, 319, 349, 411, 414, 476, 509, 510, 623, 656, 705, 714, 760, 836, 861, 862, 919, 940, 993, 1010, 1017, 1033, 1045, 1076, 1095, 1114, 1122, 1174, 1187, 1200, 1222, 1281, 1305, 1322, 1348, 1384, 1399, 1452, 1464, 1473, 1477, 1515, 1518, 1622, 1632, 2991, 3027, 3045, 3083, 3097, 3103, 3181, 3188, 3196, 3203, 3210, 3742
Zero-point energy: 5.231 eV
Entropy at 298.15 K (vibrations below 60 cm^-1 counted as 60): 432.8 J/(mol K)
Rotational constants (GHz): 1.716, 0.616, 0.539

OCCCc1ccnc2cc([C@H](O)c3nnns3)nnc12, C12H12N6O2S

Frequencies (harmonic, cm-1): 15, 30, 43, 62, 71, 108, 125, 162, 168, 178, 204, 236, 251, 294, 318, 342, 374, 428, 448, 474, 481, 507, 514, 533, 566, 578, 606, 608, 638, 640, 661, 698, 731, 744, 780, 783, 816, 838, 852, 881, 888, 932, 951, 958, 984, 1001, 1022, 1038, 1067, 1092, 1102, 1113, 1134, 1152, 1179, 1205, 1210, 1231, 1263, 1280, 1286, 1292, 1309, 1332, 1350, 1369, 1383, 1393, 1412, 1415, 1444, 1450, 1474, 1482, 1486, 1499, 1510, 1514, 1602, 1626, 1647, 3002, 3027, 3032, 3062, 3088, 3096, 3118, 3168, 3190, 3209, 3650, 3715
Zero-point energy: 6.709 eV
Entropy at 298.15 K (vibrations below 60 cm^-1 counted as 60): 567.1 J/(mol K)
Rotational constants (GHz): 0.584, 0.156, 0.132

OCCCc1nc(CSc2cnsc2)nc2cncnc12, C13H13N5OS2

Frequencies (harmonic, cm-1): 9, 23, 38, 42, 71, 74, 85, 128, 149, 176, 184, 240, 268, 278, 285, 317, 329, 359, 434, 454, 482, 493, 499, 504, 538, 557, 570, 608, 634, 661, 675, 703, 716, 773, 779, 788, 803, 812, 851, 867, 871, 879, 910, 929, 940, 948, 962, 999, 1010, 1024, 1087, 1100, 1107, 1114, 1120, 1156, 1178, 1209, 1224, 1232, 1253, 1270, 1307, 1336, 1352, 1359, 1363, 1378, 1386, 1408, 1417, 1421, 1452, 1455, 1475, 1481, 1487, 1501, 1514, 1522, 1596, 1612, 1637, 2996, 3041, 3072, 3087, 3093, 3100, 3128, 3158, 3180, 3200, 3205, 3242, 3710
Zero-point energy: 6.971 eV
Entropy at 298.15 K (vibrations below 60 cm^-1 counted as 60): 583.2 J/(mol K)
Rotational constants (GHz): 0.444, 0.198, 0.160